# Conformers of C1C[C@H]2CCC[C@]23OCC[C@H]3C1 (calculated, isolated molecules, atoms numbered as in the SMILES, hydrogens last, ±0.004 eV)

conformer	shape	relative energy (eV)
1	C4 on C3 equatorial; C6 on C7 axial; O8 on C7 equatorial; C10 on C11 equatorial	0.000
2	differs in other angles	0.184